Conformers (calculated, isolated molecules, atoms numbered as in the SMILES, hydrogens last, ±0.1 kcal/mol)

**C[C@H]1C(=O)NC(=O)[C@H]1C1CC1**

conformer: shape | relative energy (kcal/mol)
1: C6-C8-C9-C10 -82° | 0.00
2: C6-C8-C9-C10 -38° | 0.08
3: C6-C8-C9-C10 -156° | 0.13
4: C6-C8-C9-C10 -42° | 0.80
5: C6-C8-C9-C10 159° | 3.80

**C[C@H]1C(=O)NC(=O)[C@@H]1C1CC1**

1: C6-C8-C9-C10 84° | 0.00
2: C6-C8-C9-C10 -152° | 0.28

**C[C@H]1C(=O)NC(=O)[C@H]1[C@H]1CO1**

1: C6-C8-C9-C10 -25° | 0.00
2: C6-C8-C9-C10 -160° | 2.70
3: C6-C8-C9-C10 -152° | 2.93
4: C6-C8-C9-C10 85° | 3.78

**C[C@H]1C(=O)NC(=O)[C@@H]1[C@H]1CO1**

1: C6-C8-C9-C10 -152° | 0.00
2: C6-C8-C9-C10 93° | 0.57
3: C6-C8-C9-C10 -5° | 3.35

**C[C@H]1C(=O)NC(=O)[C@@H]1[C@@H]1CO1**

1: C6-C8-C9-C10 21° | 0.00
2: C6-C8-C9-C10 -84° | 0.50
3: C6-C8-C9-C10 156° | 2.11

**C[C@H]1C(=O)NC(=O)[C@H]1Oc1ccccc1**

1: C6-C8-O9-C10 -163°; C8-O9-C10-C11 -4° | 0.00
2: C6-C8-O9-C10 -91°; C8-O9-C10-C11 20° | 0.06